# Molecules in contact, computed (gas phase, best geometry found, against the relaxed molecules far apart, from a machine-learned potential, ±0.4 kJ/mol)

pair: interaction energy (kJ/mol), closest contact
- C=C with S=C=S: -6.3, H···C 3.13 Å
- COCC[P@@H]F with CF: -12.2, H···F 2.47 Å
- C=C(C)CBr with CN: -14.5, H···H 2.52 Å
- ClC/C=C/CCl with CBr: -17.6, H···H 2.86 Å
- C#CBC with c1ccsc1: -17.9, B···C 2.93 Å
- C=C=CC(C)C with CC(=O)O: -18.4, C···H 2.35 Å
- OC(S)S with S: -18.4, H···S 2.43 Å
- FCC(F)F with CO: -19.2, H···O 2.49 Å
- N#CC/C=C/P with CNC: -19.8, H···N 2.60 Å
- BrCCC1CC1 with C1CCOC1: -20.4, H···H 2.32 Å
- CCO with CSC: -23.6, H···S 2.38 Å
- CC(=O)[C@@H](C)Cl with C1CO1: -25.0, H···O 2.43 Å